# Geometry of NC[C@]12CCCC[C@@H]1CC[C@H]2/C=N/O, C11H20N2O (calculated, gas phase, Å, at the energy minimum)

34
NC[C@]12CCCC[C@@H]1CC[C@H]2/C=N/O C11H20N2O
N -0.847 1.349 -2.456
C -0.086 0.232 -1.890
C -0.193 0.218 -0.357
C 0.308 1.537 0.232
C 1.809 1.707 -0.024
C 2.616 0.529 0.525
C 2.111 -0.822 0.012
C 0.617 -0.929 0.267
C -0.126 -2.186 -0.166
C -1.614 -1.760 -0.159
C -1.642 -0.216 -0.007
C -2.051 0.260 1.350
N -2.109 -0.523 2.352
O -2.488 0.187 3.508
H -0.947 1.228 -3.455
H -0.350 2.219 -2.323
H 0.963 0.239 -2.197
H -0.521 -0.686 -2.284
H -0.254 2.389 -0.156
H 0.145 1.523 1.314
H 2.154 2.633 0.439
H 1.998 1.811 -1.096
H 3.673 0.657 0.286
H 2.537 0.534 1.616
H 2.638 -1.633 0.519
H 2.327 -0.928 -1.054
H 0.469 -0.830 1.351
H 0.191 -2.494 -1.164
H 0.064 -3.024 0.504
H -2.111 -2.051 -1.083
H -2.151 -2.227 0.661
H -2.324 0.247 -0.722
H -2.286 1.314 1.486
H -2.519 -0.504 4.172

Rotational constants (GHz): 0.882, 0.533, 0.497